Calculated bond strengths (isolated molecules, 298.15 K, ±0.5 kcal/mol)

C#Cc1cnc(C(N)=O)cn1:

bond,radicals formed,bond dissociation enthalpy (kcal/mol)
C-H,[C]#Cc1cnc(C(N)=O)cn1 + [H] (hydrogen atom),133.9
C-C,[C]#C + NC(=O)c1cn[c]cn1,133.4
N-H,C#Cc1cnc(C([NH])=O)cn1 + [H] (hydrogen atom),116.8
C-H,C#Cc1cnc(C(N)=O)[c]n1 + [H] (hydrogen atom),109.9
C-H,C#Cc1[c]nc(C(N)=O)cn1 + [H] (hydrogen atom),108.9
C-N,C#Cc1cnc([C]=O)cn1 + [NH2] (amino radical),104.9
C-C,C#Cc1cn[c]cn1 + N[C]=O,99.4

CSc1ccnc(Cc2ccccc2)n1:

bond,radicals formed,bond dissociation enthalpy (kcal/mol)
C-H,CSc1[c]cnc(Cc2ccccc2)n1 + [H] (hydrogen atom),114.9
C-H,CSc1ccnc(Cc2[c]cccc2)n1 + [H] (hydrogen atom),112.9
C-H,CSc1ccnc(Cc2cc[c]cc2)n1 + [H] (hydrogen atom),112.8
C-H,CSc1ccnc(Cc2c[c]ccc2)n1 + [H] (hydrogen atom),112.4
C-H,CSc1c[c]nc(Cc2ccccc2)n1 + [H] (hydrogen atom),107.1
C-H,[CH2]Sc1ccnc(Cc2ccccc2)n1 + [H] (hydrogen atom),95.2
C-C,[CH2]c1nccc(SC)n1 + [c]1ccccc1 (phenyl radical),93.5
C-C,CSc1ccn[c]n1 + [CH2]c1ccccc1 (benzyl radical),89.9
C-S,C[S] + [c]1ccnc(Cc2ccccc2)n1,85.1
C-H,CSc1ccnc([CH]c2ccccc2)n1 + [H] (hydrogen atom),82.5
C-S,[CH3] (methyl radical) + [S]c1ccnc(Cc2ccccc2)n1,77.3

NC=CC=CC(=O)O:

bond,radicals formed,bond dissociation enthalpy (kcal/mol)
C-C,[CH]=CN + [CH]=CC(=O)O,122.6
C-H,NC=CC=[C]C(=O)O + [H] (hydrogen atom),113.6
O-H,NC=CC=CC([O])=O + [H] (hydrogen atom),108.8
C-C,[CH]=CC=CN + O=[C]O,108.5
C-H,N[C]=CC=CC(=O)O + [H] (hydrogen atom),108.5
C-O,NC=CC=C[C]=O + [OH] (hydroxyl radical),108.0
C-N,[NH2] (amino radical) + [CH]=CC=CC(=O)O,106.0
C-H,NC=C[C]=CC(=O)O + [H] (hydrogen atom),105.5
C-H,NC=[C]C=CC(=O)O + [H] (hydrogen atom),105.2
N-H,[NH]C=CC=CC(=O)O + [H] (hydrogen atom),83.7

C#CC(N)c1nn[nH]n1:

bond,radicals formed,bond dissociation enthalpy (kcal/mol)
C-H,[C]#CC(N)c1nn[nH]n1 + [H] (hydrogen atom),133.1
N-H,C#CC(N)C1=N[N]N=N1 + [H] (hydrogen atom),110.8
N-H,C#CC([NH])c1nn[nH]n1 + [H] (hydrogen atom),103.1
C-C,[C]#C + N[CH]c1nn[nH]n1,103.1
C-C,C#C[CH]N + [c]1nn[nH]n1,93.2
C-H,C#C[C](N)c1nn[nH]n1 + [H] (hydrogen atom),72.9
C-N,C#C[CH]c1nn[nH]n1 + [NH2] (amino radical),67.1

CSc1coc(CN)n1:

bond,radicals formed,bond dissociation enthalpy (kcal/mol)
C-H,CSc1[c]oc(CN)n1 + [H] (hydrogen atom),121.9
C-C,CSc1co[c]n1 + [CH2]N,104.7
N-H,CSc1coc(C[NH])n1 + [H] (hydrogen atom),101.0
C-H,[CH2]Sc1coc(CN)n1 + [H] (hydrogen atom),95.3
C-S,C[S] + NCc1n[c]co1,92.4
C-H,CSc1coc([CH]N)n1 + [H] (hydrogen atom),79.0
C-N,[CH2]c1nc(SC)co1 + [NH2] (amino radical),73.0
C-S,[CH3] (methyl radical) + NCc1nc([S])co1,65.8

NC(=O)CNc1cccc(C=O)c1:

bond,radicals formed,bond dissociation enthalpy (kcal/mol)
N-H,[NH]C(=O)CNc1cccc(C=O)c1 + [H] (hydrogen atom),114.6
C-H,NC(=O)CNc1[c]c(C=O)ccc1 + [H] (hydrogen atom),114.6
C-H,NC(=O)CNc1cc[c]c(C=O)c1 + [H] (hydrogen atom),114.5
C-H,NC(=O)CNc1[c]ccc(C=O)c1 + [H] (hydrogen atom),113.4
C-H,NC(=O)CNc1c[c]cc(C=O)c1 + [H] (hydrogen atom),113.0
C-N,[NH2] (amino radical) + O=[C]CNc1cccc(C=O)c1,100.7
C-N,[NH]CC(N)=O + O=Cc1c[c]ccc1,100.7
C-C,NC(=O)CNc1c[c]ccc1 + [CH]=O (formyl radical),99.3
C-H,NC(=O)CNc1cccc([C]=O)c1 + [H] (hydrogen atom),91.3
N-H,NC(=O)C[N]c1cccc(C=O)c1 + [H] (hydrogen atom),88.6
C-H,NC(=O)[CH]Nc1cccc(C=O)c1 + [H] (hydrogen atom),81.5
C-C,N[C]=O + [CH2]Nc1cccc(C=O)c1,79.9
C-N,[CH2]C(N)=O + [NH]c1cccc(C=O)c1,72.5

CN(C)c1cccc(OCS)c1:

bond,radicals formed,bond dissociation enthalpy (kcal/mol)
C-H,CN(C)c1cc[c]c(OCS)c1 + [H] (hydrogen atom),112.8
C-H,CN(C)c1c[c]cc(OCS)c1 + [H] (hydrogen atom),112.2
C-H,CN(C)c1[c]ccc(OCS)c1 + [H] (hydrogen atom),112.2
C-H,CN(C)c1[c]c(OCS)ccc1 + [H] (hydrogen atom),110.4
C-O,CN(C)c1c[c]ccc1 + [O]CS,100.3
C-N,C[N]C + SCOc1c[c]ccc1,94.7
C-H,CN(C)c1cccc(O[CH]S)c1 + [H] (hydrogen atom),93.3
C-H,[CH2]N(C)c1cccc(OCS)c1 + [H] (hydrogen atom),90.1
S-H,CN(C)c1cccc(OC[S])c1 + [H] (hydrogen atom),86.7
C-S,[CH2]Oc1cccc(N(C)C)c1 + [SH] (sulfanyl radical),72.0
C-N,[CH3] (methyl radical) + C[N]c1cccc(OCS)c1,69.5
C-O,CN(C)c1cccc([O])c1 + [CH2]S,59.3

Nc1nccc(O)n1:

bond,radicals formed,bond dissociation enthalpy (kcal/mol)
C-H,Nc1nc[c]c(O)n1 + [H] (hydrogen atom),117.5
C-O,Nc1n[c]ccn1 + [OH] (hydroxyl radical),116.0
C-N,[NH2] (amino radical) + Oc1ccn[c]n1,111.6
C-H,Nc1n[c]cc(O)n1 + [H] (hydrogen atom),107.7
N-H,[NH]c1nccc(O)n1 + [H] (hydrogen atom),103.8
O-H,Nc1nccc([O])n1 + [H] (hydrogen atom),100.7